Effects of one substituent (calculated, isolated molecules, 298.15 K, ±2 kJ/mol)

Bond dissociation enthalpy:

| substituent | molecule | product | bond dissociation enthalpy (kJ/mol) |
| --- | --- | --- | --- |
| phenyl | O=C(O)c1ccc(-c2ccccc2)s1 | O=C(O)c1c[c]c(-c2ccccc2)s1 + [H] | 482.8 |
| benzyl | O=C(O)c1ccc(Cc2ccccc2)s1 | O=C(O)c1c[c]c(Cc2ccccc2)s1 + [H] | 484.6 |
| dimethylamino | CN(C)c1ccc(C(=O)O)s1 | CN(C)c1[c]cc(C(=O)O)s1 + [H] | 484.6 |
| H | O=C(O)c1cccs1 | O=C(O)c1c[c]cs1 + [H] | 484.9 |
| chloromethyl | O=C(O)c1ccc(CCl)s1 | O=C(O)c1c[c]c(CCl)s1 + [H] | 485.8 |
| acetamido | CC(=O)Nc1ccc(C(=O)O)s1 | CC(=O)Nc1[c]cc(C(=O)O)s1 + [H] | 487.3 |
| carboxy | O=C(O)c1ccc(C(=O)O)s1 | O=C(O)c1[c]cc(C(=O)O)s1 + [H] | 490.5 |
| methoxycarbonyl | COC(=O)c1ccc(C(=O)O)s1 | COC(=O)c1[c]cc(C(=O)O)s1 + [H] | 490.9 |
| trifluoromethyl | O=C(O)c1ccc(C(F)(F)F)s1 | O=C(O)c1c[c]c(C(F)(F)F)s1 + [H] | 491.0 |
| cyano | N#Cc1ccc(C(=O)O)s1 | N#Cc1[c]cc(C(=O)O)s1 + [H] | 491.5 |

| substituent | molecule | product | bond dissociation enthalpy (kJ/mol) |
| --- | --- | --- | --- |
| vinyl | C=CC(C)CCCC | C=C[C](C)CCCC + [H] | 348.7 |
| formyl | CCCCC(C)C=O | CCCC[C](C)C=O + [H] | 359.9 |
| ethynyl | C#CC(C)CCCC | C#C[C](C)CCCC + [H] | 363.5 |
| phenyl | CCCCC(C)c1ccccc1 | CCCC[C](C)c1ccccc1 + [H] | 364.9 |
| acetyl | CCCCC(C)C(C)=O | CCCC[C](C)C(C)=O + [H] | 370.1 |
| cyano | CCCCC(C)C#N | CCCC[C](C)C#N + [H] | 376.9 |
| azido | CCCCC(C)N=[N+]=[N-] | CCCC[C](C)N=[N+]=[N-] + [H] | 376.9 |
| methoxycarbonyl | CCCCC(C)C(=O)OC | CCCC[C](C)C(=O)OC + [H] | 379.8 |
| carboxy | CCCCC(C)C(=O)O | CCCC[C](C)C(=O)O + [H] | 380.6 |
| amino | CCCCC(C)N | CCCC[C](C)N + [H] | 381.2 |
| methylthio | CCCCC(C)SC | CCCC[C](C)SC + [H] | 384.1 |
| carbamoyl | CCCCC(C)C(N)=O | CCCC[C](C)C(N)=O + [H] | 384.2 |
| dimethylamino | CCCCC(C)N(C)C | CCCC[C](C)N(C)C + [H] | 385.5 |
| mercapto | CCCCC(C)S | CCCC[C](C)S + [H] | 388.6 |
| nitro | CCCCC(C)[N+](=O)[O-] | CCCC[C](C)[N+](=O)[O-] + [H] | 392.6 |
| dimethylphosphoryl | CCCCC(C)P(C)(C)=O | CCCC[C](C)P(C)(C)=O + [H] | 394.0 |
| hydroxy | CCCCC(C)O | CCCC[C](C)O + [H] | 394.5 |
| acetamido | CCCCC(C)NC(C)=O | CCCC[C](C)NC(C)=O + [H] | 397.5 |
| methoxy | CCCCC(C)OC | CCCC[C](C)OC + [H] | 398.2 |
| cyclopropyl | CCCCC(C)C1CC1 | CCCC[C](C)C1CC1 + [H] | 401.0 |
| chloro | CCCCC(C)Cl | CCCC[C](C)Cl + [H] | 402.8 |
| methylsulfonyl | CCCCC(C)S(C)(=O)=O | CCCC[C](C)S(C)(=O)=O + [H] | 403.3 |
| isopropyl | CCCCC(C)C(C)C | CCCC[C](C)C(C)C + [H] | 404.1 |
| tert-butyl | CCCCC(C)C(C)(C)C | CCCC[C](C)C(C)(C)C + [H] | 404.3 |
| methyl | CCCCC(C)C | CCCC[C](C)C + [H] | 404.6 |
| aminomethyl | CCCCC(C)CN | CCCC[C](C)CN + [H] | 405.5 |
| ethyl | CCCCC(C)CC | CCCC[C](C)CC + [H] | 405.6 |
| hydroxymethyl | CCCCC(C)CO | CCCC[C](C)CO + [H] | 406.0 |
| benzyl | CCCCC(C)Cc1ccccc1 | CCCC[C](C)Cc1ccccc1 + [H] | 406.2 |
| bromo | CCCCC(C)Br | CCCC[C](C)Br + [H] | 406.9 |
| fluoro | CCCCC(C)F | CCCC[C](C)F + [H] | 411.3 |
| trifluoromethyl | CCCCC(C)C(F)(F)F | CCCC[C](C)C(F)(F)F + [H] | 413.0 |
| acetoxy | CCCCC(C)OC(C)=O | CCCC[C](C)OC(C)=O + [H] | 415.2 |

Deprotonation enthalpy:

| substituent | molecule | product | deprotonation enthalpy (kJ/mol) |
| --- | --- | --- | --- |
| nitro | O=C(O)CC(=O)NC[N+](=O)[O-] | O=C(O)CC(=O)N[CH-][N+](=O)[O-] | 1397.5 |
| formyl | O=CCNC(=O)CC(=O)O | O=C[CH-]NC(=O)CC(=O)O | 1405.0 |
| acetyl | CC(=O)CNC(=O)CC(=O)O | CC(=O)[CH-]NC(=O)CC(=O)O | 1420.4 |
| methoxycarbonyl | COC(=O)CNC(=O)CC(=O)O | COC(=O)[CH-]NC(=O)CC(=O)O | 1448.1 |
| cyano | N#CCNC(=O)CC(=O)O | N#C[CH-]NC(=O)CC(=O)O | 1451.8 |
| methylsulfonyl | CS(=O)(=O)CNC(=O)CC(=O)O | CS(=O)(=O)[CH-]NC(=O)CC(=O)O | 1453.4 |
| carbamoyl | NC(=O)CNC(=O)CC(=O)O | NC(=O)[CH-]NC(=O)CC(=O)O | 1459.0 |